**Vibrations of C(=N/c1ccccn1)/[C@@H]1CC[C@H]2CCC[C@H]2C1, C15H20N2 (computed, gas phase, harmonic)**

Harmonic vibrations (cm^-1): 28, 36, 45, 84, 125, 129, 174, 200, 248, 299, 308, 334, 373, 393, 414, 469, 502, 529, 584, 611, 624, 635, 659, 684, 755, 784, 802, 808, 825, 832, 854, 894, 906, 909, 922, 937, 970, 982, 998, 1006, 1008, 1011, 1046, 1058, 1064, 1069, 1073, 1105, 1116, 1119, 1135, 1160, 1186, 1213, 1229, 1231, 1249, 1260, 1271, 1274, 1291, 1301, 1311, 1315, 1327, 1329, 1340, 1350, 1363, 1374, 1388, 1402, 1408, 1427, 1464, 1486, 1492, 1494, 1499, 1502, 1503, 1523, 1610, 1638, 1710, 3007, 3010, 3019, 3023, 3032, 3044, 3051, 3061, 3064, 3069, 3073, 3080, 3084, 3086, 3093, 3113, 3172, 3191, 3211, 3217
Zero-point energy: 856 kJ/mol
Entropy at 298.15 K (vibrations below 60 cm^-1 counted as 60): 501.8 J/(mol K)
Rotational constants (GHz): 0.892, 0.282, 0.246